**Geometry, computed (isolated molecules, Å, at the energy minimum)**

38
C15H17NO3S2
H 0.661 0.258 -3.252
H 0.825 -1.347 -2.532
C 2.975 -4.968 1.498
H -0.770 -0.632 -2.757
H 3.898 -2.016 0.691
O 0.642 -1.042 2.747
C -1.922 3.597 -0.761
C -2.931 5.421 0.424
H -1.708 -2.593 2.238
C 1.035 -0.210 -0.079
C -0.957 -2.638 1.452
H 0.970 0.341 0.848
N -3.518 5.897 -0.682
C -3.318 5.242 -1.821
H 2.174 -1.783 -1.062
C 0.266 -0.417 -2.493
H 2.944 -0.893 1.791
S 1.943 -4.171 0.252
H -0.953 -3.616 0.980
S 0.593 -2.390 2.254
C 0.326 0.231 -1.137
O -2.392 3.503 -3.123
H -3.792 5.629 -2.713
H -1.107 -1.839 0.730
C 1.906 -1.399 -0.089
C -2.134 4.289 0.435
C 2.943 -1.604 0.976
H -3.111 5.973 1.336
C -2.533 4.095 -1.915
O 0.811 -3.475 3.165
H 3.910 -4.425 1.614
H 2.446 -5.029 2.443
C -0.454 1.419 -0.985
C 1.767 -2.542 0.927
H 3.184 -5.965 1.116
C -1.123 2.422 -0.851
H -1.818 2.736 -3.017
H -1.680 3.938 1.350
SMILES: CS[C@@]1(S(C)(=O)=O)C[C@@H]1/C=C(\C)C#Cc1ccncc1O